**Computed conformers (gas phase, atoms numbered as in the SMILES, hydrogens last, from a machine-learned potential, ±0.4 kJ/mol)**

COC[C@@H](Cl)CCc1ccc(C#N)cc1:

conformer: shape, ΔE (kJ/mol)
1: C1-O2-C3-C4 -78°; O2-C3-C4-Cl5 177°; C3-C4-C6-C7 175°; C4-C6-C7-C8 -58°; C6-C7-C8-C9 104°, 0.0
2: C1-O2-C3-C4 -180°; O2-C3-C4-Cl5 175°; C3-C4-C6-C7 174°; C4-C6-C7-C8 -179°; C6-C7-C8-C9 86°, 0.7
3: C1-O2-C3-C4 179°; O2-C3-C4-Cl5 180°; C3-C4-C6-C7 -68°; C4-C6-C7-C8 66°; C6-C7-C8-C9 58°, 1.2
4: C1-O2-C3-C4 -177°; O2-C3-C4-Cl5 -177°; C3-C4-C6-C7 -54°; C4-C6-C7-C8 -178°; C6-C7-C8-C9 93°, 1.7
5: C1-O2-C3-C4 -177°; O2-C3-C4-Cl5 66°; C3-C4-C6-C7 178°; C4-C6-C7-C8 -59°; C6-C7-C8-C9 101°, 3.0

C=C[C@@H](S/C=C\C)[Si](C)(C)C:

1: C1-C2-C3-S4 126°; C2-C3-S4-C5 -63°; C3-S4-C5-C6 -157°; C2-C3-Si8-C9 -57°, 0.0
2: C1-C2-C3-S4 125°; C2-C3-S4-C5 -63°; C3-S4-C5-C6 -159°; C2-C3-Si8-C9 179°, 0.0
3: C1-C2-C3-S4 -17°; C2-C3-S4-C5 -67°; C3-S4-C5-C6 -157°; C2-C3-Si8-C9 169°, 2.6
4: C1-C2-C3-S4 129°; C2-C3-S4-C5 75°; C3-S4-C5-C6 145°; C2-C3-Si8-C9 -45°, 9.2
5: C1-C2-C3-S4 -16°; C2-C3-S4-C5 -154°; C3-S4-C5-C6 -157°; C2-C3-Si8-C9 -63°, 9.6